Bond dissociation enthalpy by substituent (computed, isolated molecules, 298.15 K, ±0.5 kcal/mol)

substituent: molecule; product; bond dissociation enthalpy (kcal/mol)
vinyl: C=CC(C)CCc1ccccc1; C=C[CH]CCc1ccccc1 + [CH3]; 75.5
phenyl: CC(CCc1ccccc1)c1ccccc1; [CH3] + [CH](CCc1ccccc1)c1ccccc1; 77.3
ethynyl: C#CC(C)CCc1ccccc1; C#C[CH]CCc1ccccc1 + [CH3]; 79.3
formyl: CC(C=O)CCc1ccccc1; [CH3] + O=C[CH]CCc1ccccc1; 80.0
acetyl: CC(=O)C(C)CCc1ccccc1; CC(=O)[CH]CCc1ccccc1 + [CH3]; 81.3
dimethylamino: CC(CCc1ccccc1)N(C)C; [CH3] + CN(C)[CH]CCc1ccccc1; 81.4
methylthio: CSC(C)CCc1ccccc1; CS[CH]CCc1ccccc1 + [CH3]; 82.9
cyano: CC(C#N)CCc1ccccc1; [CH3] + N#C[CH]CCc1ccccc1; 83.1
amino: CC(N)CCc1ccccc1; [CH3] + N[CH]CCc1ccccc1; 83.2
carboxy: CC(CCc1ccccc1)C(=O)O; [CH3] + O=C(O)[CH]CCc1ccccc1; 83.4
methoxycarbonyl: COC(=O)C(C)CCc1ccccc1; COC(=O)[CH]CCc1ccccc1 + [CH3]; 83.6
carbamoyl: CC(CCc1ccccc1)C(N)=O; [CH3] + NC(=O)[CH]CCc1ccccc1; 84.3
mercapto: CC(S)CCc1ccccc1; [CH3] + S[CH]CCc1ccccc1; 84.3
acetamido: CC(=O)NC(C)CCc1ccccc1; CC(=O)N[CH]CCc1ccccc1 + [CH3]; 84.9
nitroamino: CC(CCc1ccccc1)N[N+](=O)[O-]; [CH3] + O=[N+]([O-])N[CH]CCc1ccccc1; 85.4
tert-butyl: CC(CCc1ccccc1)C(C)(C)C; [CH3] + CC(C)(C)[CH]CCc1ccccc1; 86.3
cyclopropyl: CC(CCc1ccccc1)C1CC1; [CH3] + [CH](CCc1ccccc1)C1CC1; 86.3
methoxy: COC(C)CCc1ccccc1; CO[CH]CCc1ccccc1 + [CH3]; 86.5
hydroxy: CC(O)CCc1ccccc1; [CH3] + O[CH]CCc1ccccc1; 87.0
isopropyl: CC(C)C(C)CCc1ccccc1; CC(C)[CH]CCc1ccccc1 + [CH3]; 87.1
ethyl: CCC(C)CCc1ccccc1; CC[CH]CCc1ccccc1 + [CH3]; 87.7
benzyl: CC(CCc1ccccc1)Cc1ccccc1; [CH3] + [CH](CCc1ccccc1)Cc1ccccc1; 87.9
methyl: CC(C)CCc1ccccc1; [CH3] + C[CH]CCc1ccccc1; 88.3
nitro: CC(CCc1ccccc1)[N+](=O)[O-]; [CH3] + O=[N+]([O-])[CH]CCc1ccccc1; 88.6
aminomethyl: CC(CN)CCc1ccccc1; [CH3] + NC[CH]CCc1ccccc1; 88.8
methylsulfonyl: CC(CCc1ccccc1)S(C)(=O)=O; [CH3] + CS(=O)(=O)[CH]CCc1ccccc1; 88.9
hydroxymethyl: CC(CO)CCc1ccccc1; [CH3] + OC[CH]CCc1ccccc1; 89.1
chloro: CC(Cl)CCc1ccccc1; [CH3] + Cl[CH]CCc1ccccc1; 89.3
bromo: CC(Br)CCc1ccccc1; [CH3] + Br[CH]CCc1ccccc1; 90.2
acetoxy: CC(=O)OC(C)CCc1ccccc1; CC(=O)O[CH]CCc1ccccc1 + [CH3]; 90.4
trifluoromethyl: CC(CCc1ccccc1)C(F)(F)F; [CH3] + FC(F)(F)[CH]CCc1ccccc1; 91.2
fluoro: CC(F)CCc1ccccc1; [CH3] + F[CH]CCc1ccccc1; 92.8

carbamoyl: NCCc1cccc(C(N)=O)c1; NCCc1[c]c(C(N)=O)ccc1 + [H]; 111.0
dimethylamino: CN(C)c1cccc(CCN)c1; CN(C)c1[c]c(CCN)ccc1 + [H]; 111.4
tert-butyl: CC(C)(C)c1cccc(CCN)c1; CC(C)(C)c1[c]c(CCN)ccc1 + [H]; 111.5
acetyl: CC(=O)c1cccc(CCN)c1; CC(=O)c1[c]c(CCN)ccc1 + [H]; 111.7
cyclopropyl: NCCc1cccc(C2CC2)c1; NCCc1[c]c(C2CC2)ccc1 + [H]; 112.0
vinyl: C=Cc1cccc(CCN)c1; C=Cc1[c]c(CCN)ccc1 + [H]; 112.1
isopropyl: CC(C)c1cccc(CCN)c1; CC(C)c1[c]c(CCN)ccc1 + [H]; 112.2
benzyl: NCCc1cccc(Cc2ccccc2)c1; NCCc1[c]c(Cc2ccccc2)ccc1 + [H]; 112.2
phenyl: NCCc1cccc(-c2ccccc2)c1; NCCc1[c]c(-c2ccccc2)ccc1 + [H]; 112.3
methylthio: CSc1cccc(CCN)c1; CSc1[c]c(CCN)ccc1 + [H]; 112.3
ethyl: CCc1cccc(CCN)c1; CCc1[c]c(CCN)ccc1 + [H]; 112.4
H: NCCc1ccccc1; NCCc1[c]cccc1 + [H]; 112.4
methyl: Cc1cccc(CCN)c1; Cc1[c]c(CCN)ccc1 + [H]; 112.4
methoxy: COc1cccc(CCN)c1; COc1[c]c(CCN)ccc1 + [H]; 112.5
aminomethyl: NCCc1cccc(CN)c1; NCCc1[c]c(CN)ccc1 + [H]; 112.6
acetoxy: CC(=O)Oc1cccc(CCN)c1; CC(=O)Oc1[c]c(CCN)ccc1 + [H]; 112.9
hydroxymethyl: NCCc1cccc(CO)c1; NCCc1[c]c(CO)ccc1 + [H]; 112.9
mercapto: NCCc1cccc(S)c1; NCCc1[c]c(S)ccc1 + [H]; 113.1
acetamido: CC(=O)Nc1cccc(CCN)c1; CC(=O)Nc1[c]c(CCN)ccc1 + [H]; 113.1
amino: NCCc1cccc(N)c1; NCCc1[c]c(N)ccc1 + [H]; 113.1
formyl: NCCc1cccc(C=O)c1; NCCc1[c]c(C=O)ccc1 + [H]; 113.3
hydroxy: NCCc1cccc(O)c1; NCCc1[c]c(O)ccc1 + [H]; 113.3
methoxycarbonyl: COC(=O)c1cccc(CCN)c1; COC(=O)c1[c]c(CCN)ccc1 + [H]; 113.5
carboxy: NCCc1cccc(C(=O)O)c1; NCCc1[c]c(C(=O)O)ccc1 + [H]; 113.6
ethynyl: C#Cc1cccc(CCN)c1; C#Cc1[c]c(CCN)ccc1 + [H]; 113.7
bromo: NCCc1cccc(Br)c1; NCCc1[c]c(Br)ccc1 + [H]; 113.8
trifluoromethyl: NCCc1cccc(C(F)(F)F)c1; NCCc1[c]c(C(F)(F)F)ccc1 + [H]; 113.9
methylsulfonyl: CS(=O)(=O)c1cccc(CCN)c1; CS(=O)(=O)c1[c]c(CCN)ccc1 + [H]; 114.1
chloro: NCCc1cccc(Cl)c1; NCCc1[c]c(Cl)ccc1 + [H]; 114.2
cyano: N#Cc1cccc(CCN)c1; N#Cc1[c]c(CCN)ccc1 + [H]; 114.3
fluoro: NCCc1cccc(F)c1; NCCc1[c]c(F)ccc1 + [H]; 115.0
nitro: NCCc1cccc([N+](=O)[O-])c1; NCCc1[c]c([N+](=O)[O-])ccc1 + [H]; 115.2

dimethylamino: CN(C)c1cccc(C(=O)NCCN)c1; CN(C)c1cccc(C([NH])=O)c1 + [CH2]CN; 95.7
cyclopropyl: NCCNC(=O)c1cccc(C2CC2)c1; [CH2]CN + [NH]C(=O)c1cccc(C2CC2)c1; 96.3
ethyl: CCc1cccc(C(=O)NCCN)c1; CCc1cccc(C([NH])=O)c1 + [CH2]CN; 96.4
carbamoyl: NCCNC(=O)c1cccc(C(N)=O)c1; [CH2]CN + [NH]C(=O)c1cccc(C(N)=O)c1; 96.6
aminomethyl: NCCNC(=O)c1cccc(CN)c1; [CH2]CN + [NH]C(=O)c1cccc(CN)c1; 96.6
isopropyl: CC(C)c1cccc(C(=O)NCCN)c1; CC(C)c1cccc(C([NH])=O)c1 + [CH2]CN; 96.6
tert-butyl: CC(C)(C)c1cccc(C(=O)NCCN)c1; CC(C)(C)c1cccc(C([NH])=O)c1 + [CH2]CN; 96.7
methyl: Cc1cccc(C(=O)NCCN)c1; Cc1cccc(C([NH])=O)c1 + [CH2]CN; 96.7
methoxy: COc1cccc(C(=O)NCCN)c1; COc1cccc(C([NH])=O)c1 + [CH2]CN; 96.7
H: NCCNC(=O)c1ccccc1; [CH2]CN + [NH]C(=O)c1ccccc1; 96.8
acetamido: CC(=O)Nc1cccc(C(=O)NCCN)c1; CC(=O)Nc1cccc(C([NH])=O)c1 + [CH2]CN; 96.8
amino: NCCNC(=O)c1cccc(N)c1; [CH2]CN + [NH]C(=O)c1cccc(N)c1; 96.8
vinyl: C=Cc1cccc(C(=O)NCCN)c1; C=Cc1cccc(C([NH])=O)c1 + [CH2]CN; 96.9
hydroxymethyl: NCCNC(=O)c1cccc(CO)c1; [CH2]CN + [NH]C(=O)c1cccc(CO)c1; 96.9
phenyl: NCCNC(=O)c1cccc(-c2ccccc2)c1; [CH2]CN + [NH]C(=O)c1cccc(-c2ccccc2)c1; 96.9
mercapto: NCCNC(=O)c1cccc(S)c1; [CH2]CN + [NH]C(=O)c1cccc(S)c1; 97.0
methylthio: CSc1cccc(C(=O)NCCN)c1; CSc1cccc(C([NH])=O)c1 + [CH2]CN; 97.0
hydroxy: NCCNC(=O)c1cccc(O)c1; [CH2]CN + [NH]C(=O)c1cccc(O)c1; 97.2
acetoxy: CC(=O)Oc1cccc(C(=O)NCCN)c1; CC(=O)Oc1cccc(C([NH])=O)c1 + [CH2]CN; 97.2
acetyl: CC(=O)c1cccc(C(=O)NCCN)c1; CC(=O)c1cccc(C([NH])=O)c1 + [CH2]CN; 97.3
ethynyl: C#Cc1cccc(C(=O)NCCN)c1; C#Cc1cccc(C([NH])=O)c1 + [CH2]CN; 97.3
fluoro: NCCNC(=O)c1cccc(F)c1; [CH2]CN + [NH]C(=O)c1cccc(F)c1; 97.3
methoxycarbonyl: COC(=O)c1cccc(C(=O)NCCN)c1; COC(=O)c1cccc(C([NH])=O)c1 + [CH2]CN; 97.3
chloro: NCCNC(=O)c1cccc(Cl)c1; [CH2]CN + [NH]C(=O)c1cccc(Cl)c1; 97.4
bromo: NCCNC(=O)c1cccc(Br)c1; [CH2]CN + [NH]C(=O)c1cccc(Br)c1; 97.5
carboxy: NCCNC(=O)c1cccc(C(=O)O)c1; [CH2]CN + [NH]C(=O)c1cccc(C(=O)O)c1; 97.6
formyl: NCCNC(=O)c1cccc(C=O)c1; [CH2]CN + [NH]C(=O)c1cccc(C=O)c1; 97.7
trifluoromethyl: NCCNC(=O)c1cccc(C(F)(F)F)c1; [CH2]CN + [NH]C(=O)c1cccc(C(F)(F)F)c1; 97.7
cyano: N#Cc1cccc(C(=O)NCCN)c1; N#Cc1cccc(C([NH])=O)c1 + [CH2]CN; 98.0
methylsulfonyl: CS(=O)(=O)c1cccc(C(=O)NCCN)c1; CS(=O)(=O)c1cccc(C([NH])=O)c1 + [CH2]CN; 98.2
nitro: NCCNC(=O)c1cccc([N+](=O)[O-])c1; [CH2]CN + [NH]C(=O)c1cccc([N+](=O)[O-])c1; 98.4